Electron affinities of radicals, computed (isolated molecules, 298.15 K, ±0.018 eV):

| radical | anion | electron affinity (eV) |
| --- | --- | --- |
| [O]CSCCO | [O-]CSCCO | 2.994 |